# Dissociation curves, calculated (gas phase, molecules kept rigid in the shapes that they have in contact, zero with the same shapes far apart, from a machine-learned potential, ±0.4 kJ/mol)

## CO[C@@H]1N[C@@H]1Br and benzene, c1ccccc1, Br···C

distance (Å): interaction energy (kJ/mol)
3.53: -10.2
3.73: -16.4
3.93: -17.8
4.13: -16.8
4.33: -14.9
4.63: -11.6
4.93: -8.6
5.43: -5.2
5.93: -3.1
6.93: -1.1
7.93: -0.4
9.93: -0.1

## C[C@@](O)(Br)C#N and acetylene, C#C, Br···C

3.83: -17.9
4.03: -23.6
4.23: -25.0
4.43: -24.0
4.63: -21.7
4.93: -17.4
5.23: -13.4
5.73: -8.3
6.23: -5.1
7.23: -2.1
8.23: -0.9
10.23: -0.2

## CC(=N)CO and N-methylacetamide, CNC(C)=O, C···O

2.69: -18.8
2.89: -31.4
3.09: -34.3
3.29: -32.6
3.49: -29.1
3.79: -23.3
4.09: -18.2
4.59: -12.0
5.09: -8.2
6.09: -4.2
7.09: -2.5
9.09: -1.1

## chloride, [Cl-] and naphthalene, c1ccc2ccccc2c1, Cl···H

2.12: -40.2
2.32: -49.5
2.52: -51.9
2.72: -50.5
2.92: -47.2
3.22: -41.0
3.52: -34.7
4.02: -25.7
4.52: -19.1
5.52: -10.6
6.52: -5.7
8.52: -2.5

## NC(=O)CBr and hydrogen bromide, Br, O···Br

2.75: -14.3
2.95: -32.2
3.15: -36.0
3.35: -33.8
3.55: -29.2
3.85: -21.8
4.15: -15.5
4.65: -8.4
5.15: -4.6
6.15: -1.5
7.15: -0.5
9.15: -0.1

## tetramethylammonium, C[N+](C)(C)C and acetic acid, CC(=O)O, C···O

2.87: -43.4
3.07: -53.0
3.27: -55.3
3.47: -53.8
3.67: -50.4
3.97: -44.3
4.27: -38.2
4.77: -29.8
5.27: -23.6
6.27: -15.9
7.27: -11.5
9.27: -6.7